# Conformers, calculated (gas phase, atoms numbered as in the SMILES, hydrogens last, from a machine-learned potential, ±0.004 eV)

## O=S(=O)(N[C@H]1CSC[C@H](CCO)C1)c1cc(OC(F)(F)F)sn1

conformer	shape	energy above the lowest (eV)
1	O1-S2-N4-C5 177°; S2-N4-C5-C6 129°; C8-C9-C10-C11 78°; C9-C10-C11-O12 -67°; C10-C11-O12-H35 -179°; N4 on C5 axial; C10 on C9 equatorial	0.000
2	O1-S2-N4-C5 180°; S2-N4-C5-C6 130°; C8-C9-C10-C11 -78°; C9-C10-C11-O12 59°; C10-C11-O12-H35 69°; N4 on C5 axial; C10 on C9 equatorial	0.039
3	O1-S2-N4-C5 -153°; S2-N4-C5-C6 122°; C8-C9-C10-C11 59°; C9-C10-C11-O12 55°; C10-C11-O12-H35 176°; N4 on C5 axial; C10 on C9 equatorial	0.040
4	O1-S2-N4-C5 -159°; S2-N4-C5-C6 98°; C8-C9-C10-C11 -61°; C9-C10-C11-O12 -175°; C10-C11-O12-H35 -62°; N4 on C5 axial; C10 on C9 equatorial	0.140
5	O1-S2-N4-C5 -82°; S2-N4-C5-C6 87°; C8-C9-C10-C11 65°; C9-C10-C11-O12 63°; C10-C11-O12-H35 -70°; N4 on C5 axial; C10 on C9 equatorial	0.194

## O=S(=O)(N[C@H]1CSC[C@@H](CCO)C1)c1cc(OC(F)(F)F)sn1

conformer	shape	energy above the lowest (eV)
1	O1-S2-N4-C5 178°; S2-N4-C5-C6 96°; C8-C9-C10-C11 -68°; C9-C10-C11-O12 -174°; C10-C11-O12-H35 -66°; N4 on C5 equatorial; C10 on C9 equatorial	0.000
2	O1-S2-N4-C5 50°; S2-N4-C5-C6 138°; C8-C9-C10-C11 64°; C9-C10-C11-O12 -179°; C10-C11-O12-H35 -178°; N4 on C5 equatorial; C10 on C9 equatorial	0.059
3	O1-S2-N4-C5 65°; S2-N4-C5-C6 -174°; C8-C9-C10-C11 -60°; C9-C10-C11-O12 -53°; C10-C11-O12-H35 -66°; N4 on C5 equatorial; C10 on C9 equatorial	0.088
4	O1-S2-N4-C5 10°; S2-N4-C5-C6 82°; C8-C9-C10-C11 47°; C9-C10-C11-O12 61°; C10-C11-O12-H35 175°; N4 on C5 equatorial; C10 on C9 equatorial	0.112
5	O1-S2-N4-C5 56°; S2-N4-C5-C6 167°; C8-C9-C10-C11 69°; C9-C10-C11-O12 -175°; C10-C11-O12-H35 -174°; N4 on C5 equatorial; C10 on C9 equatorial	0.149

## COCSSCC1CCC1

conformer	shape	energy above the lowest (eV)
1	C1-O2-C3-S4 -69°; O2-C3-S4-S5 -71°; C3-S4-S5-C6 84°; S4-S5-C6-C7 67°; S5-C6-C7-C8 172°	0.000
2	C1-O2-C3-S4 72°; O2-C3-S4-S5 73°; C3-S4-S5-C6 -86°; S4-S5-C6-C7 -78°; S5-C6-C7-C8 75°	0.034
3	C1-O2-C3-S4 70°; O2-C3-S4-S5 70°; C3-S4-S5-C6 -85°; S4-S5-C6-C7 179°; S5-C6-C7-C8 -69°	0.034
4	C1-O2-C3-S4 70°; O2-C3-S4-S5 69°; C3-S4-S5-C6 -85°; S4-S5-C6-C7 179°; S5-C6-C7-C8 -75°	0.063
5	C1-O2-C3-S4 70°; O2-C3-S4-S5 71°; C3-S4-S5-C6 -84°; S4-S5-C6-C7 -176°; S5-C6-C7-C8 74°	0.068

## COC(=O)c1cccnc1CN

conformer	shape	energy above the lowest (eV)
1	C1-O2-C3-O4 1°; O2-C3-C5-C6 24°; N9-C10-C11-N12 95°; C10-C11-N12-H21 64°	0.000
2	C1-O2-C3-O4 -2°; O2-C3-C5-C6 153°; N9-C10-C11-N12 -91°; C10-C11-N12-H21 58°	0.039
3	C1-O2-C3-O4 1°; O2-C3-C5-C6 15°; N9-C10-C11-N12 -12°; C10-C11-N12-H21 -65°	0.039
4	C1-O2-C3-O4 -1°; O2-C3-C5-C6 -21°; N9-C10-C11-N12 25°; C10-C11-N12-H21 -44°	0.061
5	C1-O2-C3-O4 1°; O2-C3-C5-C6 -157°; N9-C10-C11-N12 -19°; C10-C11-N12-H21 45°	0.062

## CCOc1ncc2c([N+](=O)[O-])nccc2n1

conformer	shape	energy above the lowest (eV)
1	C1-C2-O3-C4 179°; C2-O3-C4-N5 -180°; C7-C8-N9-O10 -45°	0.000
2	C1-C2-O3-C4 81°; C2-O3-C4-N5 -179°; C7-C8-N9-O10 -46°	0.020
3	C1-C2-O3-C4 -179°; C2-O3-C4-N5 0°; C7-C8-N9-O10 -44°	0.060
4	C1-C2-O3-C4 -80°; C2-O3-C4-N5 -3°; C7-C8-N9-O10 -45°	0.073
5	C1-C2-O3-C4 180°; C2-O3-C4-N5 0°; C7-C8-N9-O10 88°	0.097

## O=S(=O)(N[C@H]1CCCCCCS1)C1CCCCC1

conformer	shape	energy above the lowest (eV)
1	O1-S2-N4-C5 9°; S2-N4-C5-C6 74°; O1-S2-C13-C14 -176°; S2 on C13 equatorial	0.000
2	O1-S2-N4-C5 -176°; S2-N4-C5-C6 107°; O1-S2-C13-C14 70°; S2 on C13 equatorial	0.022
3	O1-S2-N4-C5 -163°; S2-N4-C5-C6 104°; O1-S2-C13-C14 -51°; S2 on C13 equatorial	0.043
4	O1-S2-N4-C5 -146°; S2-N4-C5-C6 88°; O1-S2-C13-C14 -174°; S2 on C13 equatorial	0.069
5	O1-S2-N4-C5 -15°; S2-N4-C5-C6 99°; O1-S2-C13-C14 178°; S2 on C13 equatorial	0.097